Bond lengths and angles (computed, isolated molecules, atoms numbered as in the SMILES, hydrogens last)

C[Si](C)(C)N1CCC[C@H](C[C@@]23CCCC[C@H]2CCCO3)C1:

| bond | length (Å) |
| --- | --- |
| C1-Si2 | 1.873 |
| Si2-C3 | 1.866 |
| Si2-C4 | 1.866 |
| Si2-N5 | 1.726 |
| N5-C6 | 1.452 |
| C6-C7 | 1.523 |
| C7-C8 | 1.524 |
| C8-C9 | 1.529 |
| C9-C10 | 1.531 |
| C10-C11 | 1.543 |
| C11-C12 | 1.546 |
| C12-C13 | 1.534 |
| C13-C14 | 1.525 |
| C14-C15 | 1.541 |
| C15-C16 | 1.528 |
| C16-C17 | 1.522 |
| C17-C18 | 1.523 |
| C18-C19 | 1.517 |
| C19-O20 | 1.420 |
| C9-C21 | 1.526 |
| C21-N5 | 1.455 |
| C16-C11 | 1.538 |
| O20-C11 | 1.437 |

| angle | value (degrees) |
| --- | --- |
| C1-Si2-C3 | 108.4 |
| C1-Si2-C4 | 109.1 |
| C1-Si2-N5 | 112.2 |
| C3-Si2-C4 | 109.9 |
| C3-Si2-N5 | 108.7 |
| C4-Si2-N5 | 108.5 |
| Si2-N5-C6 | 123.5 |
| Si2-N5-C21 | 118.7 |
| C6-N5-C21 | 112.0 |
| N5-C6-C7 | 110.4 |
| C6-C7-C8 | 110.4 |
| C7-C8-C9 | 111.7 |
| C8-C9-C10 | 109.5 |
| C8-C9-C21 | 109.0 |

C[Si](C)(C)N1CCC[C@H](C[C@@]23CCCC[C@@H]2CCCO3)C1:

| bond | length (Å) |
| --- | --- |
| C1-Si2 | 1.873 |
| Si2-C3 | 1.866 |
| Si2-C4 | 1.868 |
| Si2-N5 | 1.727 |
| N5-C6 | 1.456 |
| C6-C7 | 1.523 |
| C7-C8 | 1.525 |
| C8-C9 | 1.532 |
| C9-C10 | 1.536 |
| C10-C11 | 1.539 |
| C11-C12 | 1.528 |
| C12-C13 | 1.521 |
| C13-C14 | 1.521 |
| C14-C15 | 1.521 |
| C15-C16 | 1.531 |
| C16-C17 | 1.534 |
| C17-C18 | 1.527 |
| C18-C19 | 1.519 |
| C19-O20 | 1.419 |
| C9-C21 | 1.533 |
| C21-N5 | 1.457 |
| C16-C11 | 1.544 |
| O20-C11 | 1.435 |

| angle | value (degrees) |
| --- | --- |
| C1-Si2-C3 | 109.0 |
| C1-Si2-C4 | 108.4 |
| C1-Si2-N5 | 112.5 |
| C3-Si2-C4 | 109.8 |
| C3-Si2-N5 | 108.5 |
| C4-Si2-N5 | 108.7 |
| Si2-N5-C6 | 121.5 |
| Si2-N5-C21 | 119.6 |
| C6-N5-C21 | 111.4 |
| N5-C6-C7 | 110.7 |
| C6-C7-C8 | 110.2 |
| C7-C8-C9 | 111.4 |
| C8-C9-C10 | 111.9 |
| C8-C9-C21 | 107.8 |

C[Si](C)(C)N1CCC[C@H](O[C@@H]2c3n[nH]cc3[C@H]2F)CC1:

| bond | length (Å) |
| --- | --- |
| C1-Si2 | 1.874 |
| Si2-C3 | 1.864 |
| Si2-C4 | 1.870 |
| Si2-N5 | 1.722 |
| N5-C6 | 1.454 |
| C6-C7 | 1.529 |
| C7-C8 | 1.528 |
| C8-C9 | 1.525 |
| C9-O10 | 1.436 |
| O10-C11 | 1.388 |
| C11-C12 | 1.529 |
| C12:N13 | 1.326 |
| N13:N14 | 1.361 |
| N14:C15 | 1.364 |
| C15:C16 | 1.377 |
| C16-C17 | 1.508 |
| C17-F18 | 1.375 |
| C9-C19 | 1.520 |
| C19-C20 | 1.533 |
| C20-N5 | 1.455 |
| C17-C11 | 1.591 |
| C16:C12 | 1.389 |

| angle | value (degrees) |
| --- | --- |
| C1-Si2-C3 | 109.3 |
| C1-Si2-C4 | 107.2 |
| C1-Si2-N5 | 111.3 |
| C3-Si2-C4 | 110.1 |
| C3-Si2-N5 | 108.4 |
| C4-Si2-N5 | 110.6 |
| Si2-N5-C6 | 121.1 |
| Si2-N5-C20 | 124.7 |
| C6-N5-C20 | 114.1 |
| N5-C6-C7 | 115.4 |
| C6-C7-C8 | 115.0 |
| C7-C8-C9 | 111.9 |
| C8-C9-O10 | 109.4 |
| C8-C9-C19 | 114.5 |